Enthalpies of homolysis, computed (isolated molecules, 298.15 K, some bonds left out, machine-learned potential, ±0.02 eV)

CN(CN)C(=O)C[N+](=O)[O-]

bond: radicals formed, enthalpy of homolysis (eV)
N-H: CN(C[NH])C(=O)C[N+](=O)[O-] + hydrogen atom ([H]), 4.467
C-H: CN(CN)C(=O)[CH][N+](=O)[O-] + hydrogen atom ([H]), 4.216
C-N: C[N]CN + O=[C]C[N+](=O)[O-], 4.036
C-H: [CH2]N(CN)C(=O)C[N+](=O)[O-] + hydrogen atom ([H]), 4.020
C-H: CN([CH]N)C(=O)C[N+](=O)[O-] + hydrogen atom ([H]), 3.943
C-N: methyl radical ([CH3]) + NC[N]C(=O)C[N+](=O)[O-], 3.904
C-N: C[N]C(=O)C[N+](=O)[O-] + [CH2]N, 3.786
C-N: [CH2]N(C)C(=O)C[N+](=O)[O-] + amino radical ([NH2]), 3.582
C-C: CN([C]=O)CN + [CH2][N+](=O)[O-], 3.577
C-N: [CH2]C(=O)N(C)CN + O=[N+][O-], 2.371

O=C(CCl)NO

C-H: O=C([CH]Cl)NO + hydrogen atom ([H]), 4.037
N-H: O=C(CCl)[N]O + hydrogen atom ([H]), 3.829
O-H: [O]NC(=O)CCl + hydrogen atom ([H]), 3.512
C-N: O=[C]CCl + [NH]O, 3.420
C-Cl: [CH2]C(=O)NO + chlorine atom ([Cl]), 3.397
N-O: [NH]C(=O)CCl + hydroxyl radical ([OH]), 3.128